A relaxed molecule, calculated positions (Å). Atoms in the order of the SMILES, hydrogens last

## O=C(O)C/C=C/C=N/c1ccc([N+](=O)[O-])cc1

27
O=C(O)C/C=C/C=N/c1ccc([N+](=O)[O-])cc1
O 2.277 -3.198 -3.555
C 3.116 -3.373 -2.713
O 4.321 -3.911 -2.978
C 2.970 -3.062 -1.247
C 1.762 -2.234 -0.960
C 1.769 -1.157 -0.167
C 0.559 -0.400 0.091
N 0.563 0.605 0.883
C -0.639 1.314 1.046
C -1.405 1.736 -0.045
C -2.572 2.458 0.158
C -2.963 2.739 1.457
N -4.201 3.492 1.677
O -4.830 3.849 0.690
O -4.533 3.714 2.831
C -2.214 2.343 2.556
C -1.039 1.643 2.344
H 4.334 -4.104 -3.924
H 3.881 -2.587 -0.888
H 2.902 -4.027 -0.735
H 0.838 -2.547 -1.433
H 2.675 -0.809 0.313
H -0.355 -0.736 -0.408
H -1.068 1.522 -1.050
H -3.176 2.802 -0.667
H -2.553 2.592 3.550
H -0.420 1.335 3.173

Bonds of each atom but hydrogen, with their lengths:
O1: C2 1.201
C2: O1 1.201, O3 1.346, C4 1.506
O3: C2 1.346, H18 0.966
C4: C2 1.506, C5 1.492, H19 1.088, H20 1.095
C5: C4 1.492, C6 1.337, H21 1.084
C6: C5 1.337, C7 1.450, H22 1.083
C7: C6 1.450, N8 1.280, H23 1.094
N8: C7 1.280, C9 1.405
C9: N8 1.405, C10 1.398, C17 1.398
C10: C9 1.398, C11 1.387, H24 1.081
C11: C10 1.387, C12 1.385, H25 1.079
C12: C11 1.385, N13 1.466, C16 1.388
N13: C12 1.466, O14 1.224, O15 1.221
O14: N13 1.224
O15: N13 1.221
C16: C12 1.388, C17 1.384, H26 1.079
C17: C9 1.398, C16 1.384, H27 1.079

Double bonds: O1=C2, C5=C6, C7=N8, N13=O14
Aromatic bonds: C9:C10, C9:C17, C10:C11, C11:C12, C12:C16, C16:C17